One bond to hydrogen stretched or pressed, calculated positions (Å) and forces (eV/Å, ±0.009). Atoms in the order of the SMILES, hydrogens last

molecule                  bond    relaxed length (Å)  length (Å)  force on H, away from its neighbour (eV/Å)  energy above the relaxed shape (eV)
O=C/C=C/C=C\[N+](=O)[O-]  C2–H10  1.104               1.435       -3.915                                      0.897
CC/C=C\C=C/COC            C2–H13  1.092               1.420       -4.279                                      0.955
N#CCC(=O)/N=C\[C@H]1CO1   C7–H13  1.087               1.413       -4.532                                      1.007

O=C/C=C/C=C\[N+](=O)[O-]:

atom x y z Fx Fy Fz
O1 3.832 0.628 1.082 -0.856 -0.735 -0.161
C2 2.796 0.051 0.845 0.662 -2.740 0.594
C3 1.581 0.732 0.376 -0.108 -0.425 0.026
C4 0.455 0.038 0.137 0.002 -0.028 -0.002
C5 -0.744 0.705 -0.326 0.004 0.033 -0.001
C6 -1.950 0.203 -0.624 0.035 -0.005 0.016
N7 -2.326 -1.196 -0.539 -0.024 -0.025 -0.004
O8 -1.510 -2.025 -0.161 0.016 0.003 0.004
O9 -3.479 -1.447 -0.867 -0.007 0.009 -0.002
H10 2.681 -1.370 1.011 0.197 3.881 -0.488
H11 1.644 1.804 0.236 0.064 -0.016 0.026
H12 0.433 -1.031 0.288 0.040 0.024 0.008
H13 -0.664 1.778 -0.456 -0.017 0.016 -0.008
H14 -2.776 0.804 -0.963 -0.007 0.007 -0.006

CC/C=C\C=C/COC:

atom x y z Fx Fy Fz
C1 0.521 1.668 -3.172 0.122 -0.238 -0.310
C2 0.979 0.309 -2.643 0.770 -1.896 -2.583
C3 -0.116 -0.390 -1.904 0.108 -0.128 -0.338
C4 -0.160 -0.686 -0.593 0.055 -0.002 0.046
C5 0.876 -0.373 0.378 0.006 -0.004 -0.002
C6 0.860 -0.692 1.684 0.008 0.003 -0.021
C7 -0.206 -1.447 2.415 0.011 -0.010 0.024
O8 -0.771 -0.680 3.466 0.011 -0.017 -0.003
C9 -1.579 0.368 2.978 -0.024 0.010 0.004
H10 -0.357 1.562 -3.807 0.002 0.004 0.010
H11 1.306 2.144 -3.759 -0.023 -0.003 0.022
H12 0.258 2.330 -2.349 0.013 -0.041 0.086
H13 1.377 -0.502 -3.739 -1.165 2.428 3.325
H14 1.859 0.434 -2.015 0.100 -0.175 -0.237
H15 -0.977 -0.666 -2.504 0.003 0.027 0.008
H16 -1.045 -1.191 -0.228 0.002 0.031 -0.021
H17 1.735 0.177 0.016 0.012 0.000 0.006
H18 1.691 -0.371 2.301 -0.007 -0.003 -0.001
H19 -0.995 -1.792 1.741 -0.005 0.001 -0.003
H20 0.229 -2.322 2.897 -0.009 0.011 -0.001
H21 -1.982 0.889 3.841 0.005 -0.003 -0.001
H22 -2.407 -0.026 2.378 0.000 0.000 0.000
H23 -1.007 1.069 2.365 0.006 0.007 -0.009

N#CCC(=O)/N=C\[C@H]1CO1:

atom x y z Fx Fy Fz
N1 -1.640 0.577 2.371 0.002 0.005 -0.003
C2 -1.315 1.165 1.431 -0.007 -0.008 0.011
C3 -0.897 1.871 0.225 -0.021 -0.015 0.010
C4 -0.468 0.949 -0.913 0.052 0.144 -0.089
O5 0.249 1.343 -1.798 -0.042 -0.049 0.069
N6 -1.131 -0.279 -0.959 0.046 -0.746 0.218
C7 -0.679 -1.340 -0.435 -2.427 -2.797 -0.601
C8 0.606 -1.458 0.301 -0.032 -0.272 0.037
C9 1.859 -1.029 -0.345 -0.028 -0.037 -0.007
O10 1.225 -0.228 0.652 -0.056 0.011 -0.012
H11 -0.055 2.521 0.444 0.012 0.017 -0.002
H12 -1.723 2.486 -0.136 0.017 -0.012 -0.001
H13 -1.454 -2.516 -0.551 2.528 3.741 0.393
H14 0.643 -2.224 1.066 -0.019 0.006 -0.007
H15 1.810 -0.620 -1.346 -0.007 0.010 -0.014
H16 2.789 -1.486 -0.035 -0.018 0.000 -0.002